Computed conformers of CC(=O)[C@]1(C(N)=O)CCS[C@@H](O[C@H]2CCCOCOC2)CC1 (gas phase, atoms numbered as in the SMILES, hydrogens last, from a machine-learned potential, ±0.4 kJ/mol)

| conformer | shape | energy above the lowest (kJ/mol) |
| --- | --- | --- |
| 1 | C1-C2-C4-C5 78°; C2-C4-C5-N6 60°; C4-C5-N6-H26 -177°; S10-C11-O12-C13 -96°; C11-O12-C13-C14 69° | 0.00 |
| 2 | C1-C2-C4-C5 81°; C2-C4-C5-N6 42°; C4-C5-N6-H26 170°; S10-C11-O12-C13 -78°; C11-O12-C13-C14 144° | 0.79 |
| 3 | C1-C2-C4-C5 -76°; C2-C4-C5-N6 -84°; C4-C5-N6-H26 168°; S10-C11-O12-C13 -71°; C11-O12-C13-C14 144° | 1.01 |
| 4 | C1-C2-C4-C5 -84°; C2-C4-C5-N6 -39°; C4-C5-N6-H26 -171°; S10-C11-O12-C13 -97°; C11-O12-C13-C14 76° | 7.08 |